## Conformers, computed (gas phase, atoms numbered as in the SMILES, hydrogens last, from a machine-learned potential, ±0.004 eV)

### CB(C)CB(O)O

conformer: shape, ΔE (eV)
1: C1-B2-C4-B5 92°; B2-C4-B5-O6 89°; C4-B5-O6-H16 2°; C4-B5-O7-H17 178°, 0.000
2: C1-B2-C4-B5 97°; B2-C4-B5-O6 74°; C4-B5-O6-H16 1°; C4-B5-O7-H17 -3°, 0.083
3: C1-B2-C4-B5 96°; B2-C4-B5-O6 91°; C4-B5-O6-H16 -178°; C4-B5-O7-H17 179°, 0.125

### CB(C)CC(=O)O

1: C1-B2-C4-C5 176°; B2-C4-C5-O6 -90°; C4-C5-O7-H16 -177°, 0.000
2: C1-B2-C4-C5 178°; B2-C4-C5-O6 -89°; C4-C5-O7-H16 -177°, 0.001
3: C1-B2-C4-C5 -177°; B2-C4-C5-O6 -85°; C4-C5-O7-H16 -177°, 0.002
4: C1-B2-C4-C5 12°; B2-C4-C5-O6 -90°; C4-C5-O7-H16 -177°, 0.016

### CB(C)CC(F)(F)F

1: C1-B2-C4-C5 -1°; B2-C4-C5-F6 -179°, 0.000
2: C1-B2-C4-C5 180°; B2-C4-C5-F6 60°, 0.022
3: C1-B2-C4-C5 -71°; B2-C4-C5-F6 62°, 0.109

### CB(C)CC(F)F

1: C1-B2-C4-C5 167°; B2-C4-C5-F6 177°, 0.000
2: C1-B2-C4-C5 170°; B2-C4-C5-F6 179°, 0.003
3: C1-B2-C4-C5 -155°; B2-C4-C5-F6 63°, 0.017
4: C1-B2-C4-C5 -113°; B2-C4-C5-F6 -177°, 0.099

### CB(C)CCO

1: C1-B2-C4-C5 -130°; B2-C4-C5-O6 54°; C4-C5-O6-H17 -179°, 0.000
2: C1-B2-C4-C5 -21°; B2-C4-C5-O6 -63°; C4-C5-O6-H17 -177°, 0.001
3: C1-B2-C4-C5 -163°; B2-C4-C5-O6 62°; C4-C5-O6-H17 -67°, 0.024
4: C1-B2-C4-C5 -180°; B2-C4-C5-O6 179°; C4-C5-O6-H17 -180°, 0.032
5: C1-B2-C4-C5 2°; B2-C4-C5-O6 175°; C4-C5-O6-H17 54°, 0.040

### CB(C)CCc1ccccc1

1: C1-B2-C4-C5 -115°; B2-C4-C5-C6 57°; C4-C5-C6-C7 -100°, 0.000
2: C1-B2-C4-C5 -180°; B2-C4-C5-C6 180°; C4-C5-C6-C7 -89°, 0.008
3: C1-B2-C4-C5 -170°; B2-C4-C5-C6 66°; C4-C5-C6-C7 -121°, 0.010
4: C1-B2-C4-C5 -180°; B2-C4-C5-C6 180°; C4-C5-C6-C7 -89°, 0.031
5: C1-B2-C4-C5 0°; B2-C4-C5-C6 -180°; C4-C5-C6-C7 -89°, 0.036